Reaction energies, computed (isolated molecules, 298.15 K, ±0.9 kcal/mol):

reaction	type	reaction enthalpy (kcal/mol)	Gibbs energy of reaction (kcal/mol)
O=C(O)CC=Cc1cccc(C(=O)O)c1 + bromine, BrBr → O=C(O)CC(Br)C(Br)c1cccc(C(=O)O)c1	addition of bromine to the C=C bond	-25.4	-13.0
O=C(O)CC=Cc1ccccc1 + methane, C → acetic acid, CC(=O)O + CC=Cc1ccccc1	exchange of groups with methane	1.4	-1.4
O=C(O)Cc1cccc(C=Cc2cccs2)c1 + methylamine, CN → CNC(=O)Cc1cccc(C=Cc2cccs2)c1 + water, O	condensation of the acid with methylamine	-8.3	-7.7
O=C(O)c1cccc(C=CC2CC2)c1 + chlorine, ClCl → O=C(O)c1cc(Cl)cc(C=CC2CC2)c1 + hydrogen chloride, Cl	chlorination of the aromatic ring	-28.9	-28.4